Computed bond strengths (isolated molecules, 298.15 K, machine-learned potential, ±2 kJ/mol)

CC(=O)NCCCCCS(C)(=O)=O:

bond	radicals formed	bond dissociation enthalpy (kJ/mol)
C-C	[CH3] + CS(=O)(=O)CCCCCN[C]=O	372
C-N	C[C]=O + CS(=O)(=O)CCCCC[NH]	409
C-N	CC([NH])=O + [CH2]CCCCS(C)(=O)=O	408
C-C	[CH2]NC(C)=O + [CH2]CCCS(C)(=O)=O	356
C-C	[CH2]CNC(C)=O + [CH2]CCS(C)(=O)=O	384
C-C	[CH2]CCNC(C)=O + [CH2]CS(C)(=O)=O	376
C-C	[CH2]CCCNC(C)=O + [CH2]S(C)(=O)=O	394
C-S	[CH2]CCCCNC(C)=O + C[S](=O)=O	309
C-S	CC(=O)NCCCCC[S](=O)=O + [CH3]	305
C-H	[CH2]C(=O)NCCCCCS(C)(=O)=O + [H]	418
N-H	CC(=O)[N]CCCCCS(C)(=O)=O + [H]	449
C-H	CC(=O)N[CH]CCCCS(C)(=O)=O + [H]	399
C-H	CC(=O)NC[CH]CCCS(C)(=O)=O + [H]	409
C-H	CC(=O)NCC[CH]CCS(C)(=O)=O + [H]	402
C-H	CC(=O)NCCC[CH]CS(C)(=O)=O + [H]	399
C-H	CC(=O)NCCCC[CH]S(C)(=O)=O + [H]	412
C-H	[CH2]S(=O)(=O)CCCCCNC(C)=O + [H]	432

CC(=O)C(O)C(=O)OCC(F)(F)F:

bond	radicals formed	bond dissociation enthalpy (kJ/mol)
C-C	[CH3] + O=[C]C(O)C(=O)OCC(F)(F)F	368
C-C	C[C]=O + O=C([CH]O)OCC(F)(F)F	279
C-O	CC(=O)[CH]C(=O)OCC(F)(F)F + [OH]	366
C-C	CC(=O)[CH]O + O=[C]OCC(F)(F)F	305
C-O	CC(=O)C(O)[C]=O + [O]CC(F)(F)F	412
C-O	CC(=O)C(O)C([O])=O + [CH2]C(F)(F)F	370
C-C	[CH2]OC(=O)C(O)C(C)=O + F[C](F)F	403
C-F	CC(=O)C(O)C(=O)OC[C](F)F + [F]	533
C-H	[CH2]C(=O)C(O)C(=O)OCC(F)(F)F + [H]	403
C-H	CC(=O)[C](O)C(=O)OCC(F)(F)F + [H]	325
O-H	CC(=O)C([O])C(=O)OCC(F)(F)F + [H]	454
C-H	CC(=O)C(O)C(=O)O[CH]C(F)(F)F + [H]	421

OCCC1CCC(C(F)(F)F)C1:

bond	radicals formed	bond dissociation enthalpy (kJ/mol)
C-O	[OH] + [CH2]CC1CCC(C(F)(F)F)C1	395
C-C	[CH2]O + [CH2]C1CCC(C(F)(F)F)C1	362
C-C	[CH2]CO + FC(F)(F)C1C[CH]CC1	364
C-C	OCCC1C[CH]CC1 + F[C](F)F	415
C-F	OCCC1CCC([C](F)F)C1 + [F]	536
O-H	[O]CCC1CCC(C(F)(F)F)C1 + [H]	439
C-H	O[CH]CC1CCC(C(F)(F)F)C1 + [H]	398
C-H	OC[CH]C1CCC(C(F)(F)F)C1 + [H]	417
C-H	OCC[C]1CCC(C(F)(F)F)C1 + [H]	400
C-H	OCCC1[CH]CC(C(F)(F)F)C1 + [H]	410
C-H	OCCC1C[CH]C(C(F)(F)F)C1 + [H]	410
C-H	OCCC1CC[C](C(F)(F)F)C1 + [H]	409
C-H	OCCC1[CH]C(C(F)(F)F)CC1 + [H]	410